Computed enthalpies of homolysis (isolated molecules, 298.15 K, from a machine-learned potential, ±0.5 kcal/mol)

**CCc1nccc(SC)n1**

bond: radicals formed; enthalpy of homolysis (kcal/mol)
C-C: [CH3] + [CH2]c1nccc(SC)n1; 80.4
C-C: [CH2]C + CSc1ccn[c]n1; 101.3
C-S: CCc1n[c]ccn1 + C[S]; 84.7
C-S: CCc1nccc([S])n1 + [CH3]; 77.2
C-H: [CH2]Cc1nccc(SC)n1 + [H]; 102.0
C-H: C[CH]c1nccc(SC)n1 + [H]; 88.4
C-H: CCc1n[c]cc(SC)n1 + [H]; 106.9
C-H: CCc1nc[c]c(SC)n1 + [H]; 114.9
C-H: [CH2]Sc1ccnc(CC)n1 + [H]; 95.1

**CN(C)c1ccnc(C2CC2)n1**

C-N: [CH3] + C[N]c1ccnc(C2CC2)n1; 78.7
C-N: C[N]C + [c]1ccnc(C2CC2)n1; 98.3
C-C: CN(C)c1ccn[c]n1 + [CH]1CC1; 112.3
C-H: [CH2]N(C)c1ccnc(C2CC2)n1 + [H]; 91.1
C-H: CN(C)c1[c]cnc(C2CC2)n1 + [H]; 112.9
C-H: CN(C)c1c[c]nc(C2CC2)n1 + [H]; 106.5
C-H: CN(C)c1ccnc([C]2CC2)n1 + [H]; 104.0
C-H: CN(C)c1ccnc(C2[CH]C2)n1 + [H]; 108.9

**CN(C)c1ccnc(Cc2ccccc2)n1**

C-N: [CH3] + C[N]c1ccnc(Cc2ccccc2)n1; 79.0
C-N: C[N]C + [c]1ccnc(Cc2ccccc2)n1; 99.0
C-C: CN(C)c1ccn[c]n1 + [CH2]c1ccccc1; 89.0
C-C: [CH2]c1nccc(N(C)C)n1 + [c]1ccccc1; 94.2
C-H: [CH2]N(C)c1ccnc(Cc2ccccc2)n1 + [H]; 91.2
C-H: CN(C)c1[c]cnc(Cc2ccccc2)n1 + [H]; 112.7
C-H: CN(C)c1c[c]nc(Cc2ccccc2)n1 + [H]; 106.9
C-H: CN(C)c1ccnc([CH]c2ccccc2)n1 + [H]; 82.9
C-H: CN(C)c1ccnc(Cc2[c]cccc2)n1 + [H]; 112.8
C-H: CN(C)c1ccnc(Cc2c[c]ccc2)n1 + [H]; 112.3
C-H: CN(C)c1ccnc(Cc2cc[c]cc2)n1 + [H]; 112.7

**CN(C)c1ccnc(F)n1**

C-N: [CH3] + C[N]c1ccnc(F)n1; 80.3
C-N: C[N]C + Fc1n[c]ccn1; 101.8
C-F: CN(C)c1ccn[c]n1 + [F]; 129.7
C-H: [CH2]N(C)c1ccnc(F)n1 + [H]; 91.6
C-H: CN(C)c1[c]cnc(F)n1 + [H]; 114.2
C-H: CN(C)c1c[c]nc(F)n1 + [H]; 108.3

**CN(C)c1ccnc(N(C)C)n1**

C-N: [CH3] + C[N]c1ccnc(N(C)C)n1; 78.0
C-N: C[N]C + CN(C)c1n[c]ccn1; 97.6
C-N: CN(C)c1ccn[c]n1 + C[N]C; 101.4
C-N: C[N]c1nccc(N(C)C)n1 + [CH3]; 82.7
C-H: [CH2]N(C)c1ccnc(N(C)C)n1 + [H]; 91.1
C-H: CN(C)c1[c]cnc(N(C)C)n1 + [H]; 113.9
C-H: CN(C)c1c[c]nc(N(C)C)n1 + [H]; 106.2
C-H: [CH2]N(C)c1nccc(N(C)C)n1 + [H]; 91.2

**CN(C)c1ccnc(N)n1**

C-N: [CH3] + C[N]c1ccnc(N)n1; 78.4
C-N: C[N]C + Nc1n[c]ccn1; 98.5
C-N: CN(C)c1ccn[c]n1 + [NH2]; 109.9
C-H: [CH2]N(C)c1ccnc(N)n1 + [H]; 91.2
C-H: CN(C)c1[c]cnc(N)n1 + [H]; 113.9
C-H: CN(C)c1c[c]nc(N)n1 + [H]; 106.9
N-H: CN(C)c1ccnc([NH])n1 + [H]; 103.6